# Calculated enthalpies of homolysis (isolated molecules, 298.15 K, some bonds left out, from a machine-learned potential, ±0.02 eV)

## CSC=[O+][O-]

bond: radicals formed; enthalpy of homolysis (eV)
- C-S: [CH3] (methyl radical) + [O-][O+]=C[S]; 2.210
- C-H: [CH2]SC=[O+][O-] + [H] (hydrogen atom); 4.081

## C=C(C)PCN

- C-C: C=[C]PCN + [CH3] (methyl radical); 4.037
- C-P: C=[C]C + NC[PH]; 3.501
- C-P: C=C(C)[PH] + [CH2]N; 2.583
- C-N: [CH2]PC(=C)C + [NH2] (amino radical); 3.505
- C-H: [CH]=C(C)PCN + [H] (hydrogen atom); 4.711
- C-H: [CH2]C(=C)PCN + [H] (hydrogen atom); 3.829
- P-H: C=C(C)[P]CN + [H] (hydrogen atom); 3.405
- C-H: C=C(C)P[CH]N + [H] (hydrogen atom); 3.733
- N-H: C=C(C)PC[NH] + [H] (hydrogen atom); 4.210

## OCCN=CCCl

- C-O: [OH] (hydroxyl radical) + [CH2]CN=CCCl; 4.167
- C-C: [CH2]O + [CH2]N=CCCl; 3.308
- C-N: [CH2]CO + [N]=CCCl; 3.406
- C-C: [CH]=NCCO + [CH2]Cl; 3.809
- C-Cl: [CH2]C=NCCO + [Cl] (chlorine atom); 3.108
- O-H: [O]CCN=CCCl + [H] (hydrogen atom); 4.606
- C-H: O[CH]CN=CCCl + [H] (hydrogen atom); 4.122
- C-H: OC[CH]N=CCCl + [H] (hydrogen atom); 3.726
- C-H: OCCN=[C]CCl + [H] (hydrogen atom); 4.315
- C-H: OCCN=C[CH]Cl + [H] (hydrogen atom); 3.779

## C=CC1(Oc2ccnnc2)CCC(CN(C)C)C1

- C-C: [CH]=C (vinyl radical) + CN(C)CC1CC[C](Oc2ccnnc2)C1; 4.164
- C-O: C=C[C]1CCC(CN(C)C)C1 + [O]c1ccnnc1; 2.518
- C-O: C=CC1([O])CCC(CN(C)C)C1 + [c]1ccnnc1; 4.334
- C-C: C=CC1(Oc2ccnnc2)C[CH]CC1 + [CH2]N(C)C; 3.422
- C-N: [CH2]C1CCC(C=C)(Oc2ccnnc2)C1 + C[N]C; 3.467
- C-N: C=CC1(Oc2ccnnc2)CCC(C[N]C)C1 + [CH3] (methyl radical); 3.334
- C-H: [CH]=CC1(Oc2ccnnc2)CCC(CN(C)C)C1 + [H] (hydrogen atom); 4.845
- C-H: C=[C]C1(Oc2ccnnc2)CCC(CN(C)C)C1 + [H] (hydrogen atom); 4.712
- C-H: C=CC1(Oc2[c]cnnc2)CCC(CN(C)C)C1 + [H] (hydrogen atom); 4.808
- C-H: C=CC1(Oc2c[c]nnc2)CCC(CN(C)C)C1 + [H] (hydrogen atom); 4.696
- C-H: C=CC1(Oc2[c]nncc2)CCC(CN(C)C)C1 + [H] (hydrogen atom); 4.638
- C-H: C=CC1(Oc2ccnnc2)[CH]CC(CN(C)C)C1 + [H] (hydrogen atom); 4.222
- C-H: C=CC1(Oc2ccnnc2)C[CH]C(CN(C)C)C1 + [H] (hydrogen atom); 4.223
- C-H: C=CC1(Oc2ccnnc2)CC[C](CN(C)C)C1 + [H] (hydrogen atom); 4.098
- C-H: C=CC1(Oc2ccnnc2)CCC([CH]N(C)C)C1 + [H] (hydrogen atom); 3.978
- C-H: [CH2]N(C)CC1CCC(C=C)(Oc2ccnnc2)C1 + [H] (hydrogen atom); 4.007
- C-H: C=CC1(Oc2ccnnc2)[CH]C(CN(C)C)CC1 + [H] (hydrogen atom); 4.231

## CC(=O)NC1CCN(F)CC1

- C-C: [CH3] (methyl radical) + O=[C]NC1CCN(F)CC1; 3.815
- C-N: C[C]=O (acetyl radical) + [NH]C1CCN(F)CC1; 4.180
- C-N: CC([NH])=O + FN1CC[CH]CC1; 4.144
- F-N: CC(=O)NC1CC[N]CC1 + [F] (fluorine atom); 3.109
- C-H: [CH2]C(=O)NC1CCN(F)CC1 + [H] (hydrogen atom); 4.241
- N-H: CC(=O)[N]C1CCN(F)CC1 + [H] (hydrogen atom); 4.634
- C-H: CC(=O)N[C]1CCN(F)CC1 + [H] (hydrogen atom); 4.126
- C-H: CC(=O)NC1[CH]CN(F)CC1 + [H] (hydrogen atom); 4.364

## CC#CC(N)C(=O)O

- C-C: [CH3] (methyl radical) + [C]#CC(N)C(=O)O; 5.466
- C-C: [C]#CC + N[CH]C(=O)O; 4.369
- C-N: CC#C[CH]C(=O)O + [NH2] (amino radical); 2.996
- C-C: CC#C[CH]N + O=[C]O; 3.137
- C-O: CC#CC(N)[C]=O + [OH] (hydroxyl radical); 4.704
- C-H: [CH2]C#CC(N)C(=O)O + [H] (hydrogen atom); 3.957
- C-H: CC#C[C](N)C(=O)O + [H] (hydrogen atom); 3.072
- N-H: CC#CC([NH])C(=O)O + [H] (hydrogen atom); 4.432
- O-H: CC#CC(N)C([O])=O + [H] (hydrogen atom); 4.740